# Computed bond strengths (gas phase, 298.15 K, machine-learned potential, ±2 kJ/mol)

## CCNC(=O)CC(C)=O

| bond | radicals formed | bond dissociation enthalpy (kJ/mol) |
| --- | --- | --- |
| C-C | methyl radical ([CH3]) + [CH2]NC(=O)CC(C)=O | 349 |
| C-N | ethyl radical ([CH2]C) + CC(=O)CC([NH])=O | 410 |
| C-N | CC[NH] + CC(=O)C[C]=O | 415 |
| C-C | CCN[C]=O + [CH2]C(C)=O | 347 |
| C-C | [CH2]C(=O)NCC + acetyl radical (C[C]=O) | 340 |
| C-C | CCNC(=O)C[C]=O + methyl radical ([CH3]) | 360 |
| C-H | [CH2]CNC(=O)CC(C)=O + hydrogen atom ([H]) | 429 |
| C-H | C[CH]NC(=O)CC(C)=O + hydrogen atom ([H]) | 387 |
| N-H | CC[N]C(=O)CC(C)=O + hydrogen atom ([H]) | 459 |
| C-H | CCNC(=O)[CH]C(C)=O + hydrogen atom ([H]) | 380 |
| C-H | [CH2]C(=O)CC(=O)NCC + hydrogen atom ([H]) | 402 |

## CCNC(=O)CC(F)(F)F

| bond | radicals formed | bond dissociation enthalpy (kJ/mol) |
| --- | --- | --- |
| C-C | methyl radical ([CH3]) + [CH2]NC(=O)CC(F)(F)F | 352 |
| C-N | ethyl radical ([CH2]C) + [NH]C(=O)CC(F)(F)F | 409 |
| C-N | CC[NH] + O=[C]CC(F)(F)F | 412 |
| C-C | CCN[C]=O + [CH2]C(F)(F)F | 370 |
| C-C | [CH2]C(=O)NCC + F[C](F)F | 399 |
| C-F | CCNC(=O)C[C](F)F + fluorine atom ([F]) | 529 |
| C-H | [CH2]CNC(=O)CC(F)(F)F + hydrogen atom ([H]) | 429 |
| C-H | C[CH]NC(=O)CC(F)(F)F + hydrogen atom ([H]) | 390 |
| N-H | CC[N]C(=O)CC(F)(F)F + hydrogen atom ([H]) | 458 |
| C-H | CCNC(=O)[CH]C(F)(F)F + hydrogen atom ([H]) | 419 |

## CCNC(=O)CC1CC1

| bond | radicals formed | bond dissociation enthalpy (kJ/mol) |
| --- | --- | --- |
| C-C | methyl radical ([CH3]) + [CH2]NC(=O)CC1CC1 | 349 |
| C-N | ethyl radical ([CH2]C) + [NH]C(=O)CC1CC1 | 402 |
| C-N | CC[NH] + O=[C]CC1CC1 | 406 |
| C-C | CCN[C]=O + [CH2]C1CC1 | 356 |
| C-C | [CH2]C(=O)NCC + [CH]1CC1 | 400 |
| C-H | [CH2]CNC(=O)CC1CC1 + hydrogen atom ([H]) | 427 |
| C-H | C[CH]NC(=O)CC1CC1 + hydrogen atom ([H]) | 393 |
| N-H | CC[N]C(=O)CC1CC1 + hydrogen atom ([H]) | 453 |
| C-H | CCNC(=O)[CH]C1CC1 + hydrogen atom ([H]) | 383 |
| C-H | CCNC(=O)C[C]1CC1 + hydrogen atom ([H]) | 444 |
| C-H | CCNC(=O)CC1[CH]C1 + hydrogen atom ([H]) | 456 |

## CCNC(=O)CCO

| bond | radicals formed | bond dissociation enthalpy (kJ/mol) |
| --- | --- | --- |
| C-C | methyl radical ([CH3]) + [CH2]NC(=O)CCO | 351 |
| C-N | ethyl radical ([CH2]C) + [NH]C(=O)CCO | 406 |
| C-N | CC[NH] + O=[C]CCO | 412 |
| C-C | CCN[C]=O + [CH2]CO | 380 |
| C-C | [CH2]C(=O)NCC + [CH2]O | 361 |
| C-O | [CH2]CC(=O)NCC + hydroxyl radical ([OH]) | 408 |
| C-H | [CH2]CNC(=O)CCO + hydrogen atom ([H]) | 428 |
| C-H | C[CH]NC(=O)CCO + hydrogen atom ([H]) | 390 |
| N-H | CC[N]C(=O)CCO + hydrogen atom ([H]) | 452 |
| C-H | CCNC(=O)[CH]CO + hydrogen atom ([H]) | 402 |
| C-H | CCNC(=O)C[CH]O + hydrogen atom ([H]) | 392 |
| O-H | CCNC(=O)CC[O] + hydrogen atom ([H]) | 448 |

## CCNC(=O)CCc1ccccc1

| bond | radicals formed | bond dissociation enthalpy (kJ/mol) |
| --- | --- | --- |
| C-C | methyl radical ([CH3]) + [CH2]NC(=O)CCc1ccccc1 | 352 |
| C-N | ethyl radical ([CH2]C) + [NH]C(=O)CCc1ccccc1 | 405 |
| C-N | CC[NH] + O=[C]CCc1ccccc1 | 409 |
| C-C | CCN[C]=O + [CH2]Cc1ccccc1 | 376 |
| C-C | [CH2]C(=O)NCC + benzyl radical ([CH2]c1ccccc1) | 317 |
| C-C | [CH2]CC(=O)NCC + phenyl radical ([c]1ccccc1) | 438 |
| C-H | [CH2]CNC(=O)CCc1ccccc1 + hydrogen atom ([H]) | 427 |
| C-H | C[CH]NC(=O)CCc1ccccc1 + hydrogen atom ([H]) | 396 |
| N-H | CC[N]C(=O)CCc1ccccc1 + hydrogen atom ([H]) | 450 |
| C-H | CCNC(=O)[CH]Cc1ccccc1 + hydrogen atom ([H]) | 399 |
| C-H | CCNC(=O)C[CH]c1ccccc1 + hydrogen atom ([H]) | 370 |
| C-H | CCNC(=O)CCc1[c]cccc1 + hydrogen atom ([H]) | 470 |
| C-H | CCNC(=O)CCc1c[c]ccc1 + hydrogen atom ([H]) | 470 |
| C-H | CCNC(=O)CCc1cc[c]cc1 + hydrogen atom ([H]) | 472 |

## CCNC(=O)CN=[N+]=[N-]

| bond | radicals formed | bond dissociation enthalpy (kJ/mol) |
| --- | --- | --- |
| C-C | methyl radical ([CH3]) + [CH2]NC(=O)CN=[N+]=[N-] | 350 |
| C-N | ethyl radical ([CH2]C) + [N-]=[N+]=NCC([NH])=O | 411 |
| C-N | CC[NH] + [N-]=[N+]=NC[C]=O | 413 |
| C-C | CCN[C]=O + [CH2]N=[N+]=[N-] | 331 |
| C-N | [CH2]C(=O)NCC + [N]=[N+]=[N-] | 287 |
| C-H | [CH2]CNC(=O)CN=[N+]=[N-] + hydrogen atom ([H]) | 428 |
| C-H | C[CH]NC(=O)CN=[N+]=[N-] + hydrogen atom ([H]) | 389 |
| N-H | CC[N]C(=O)CN=[N+]=[N-] + hydrogen atom ([H]) | 457 |
| C-H | CCNC(=O)[CH]N=[N+]=[N-] + hydrogen atom ([H]) | 362 |

## CCNC(=O)CO

| bond | radicals formed | bond dissociation enthalpy (kJ/mol) |
| --- | --- | --- |
| C-C | methyl radical ([CH3]) + [CH2]NC(=O)CO | 352 |
| C-N | ethyl radical ([CH2]C) + [NH]C(=O)CO | 405 |
| C-N | CC[NH] + O=[C]CO | 414 |
| C-C | CCN[C]=O + [CH2]O | 360 |
| C-O | [CH2]C(=O)NCC + hydroxyl radical ([OH]) | 386 |
| C-H | [CH2]CNC(=O)CO + hydrogen atom ([H]) | 428 |
| C-H | C[CH]NC(=O)CO + hydrogen atom ([H]) | 391 |
| N-H | CC[N]C(=O)CO + hydrogen atom ([H]) | 450 |
| C-H | CCNC(=O)[CH]O + hydrogen atom ([H]) | 356 |
| O-H | CCNC(=O)C[O] + hydrogen atom ([H]) | 441 |

## CCNC(=O)CP(=O)(O)O

| bond | radicals formed | bond dissociation enthalpy (kJ/mol) |
| --- | --- | --- |
| C-C | methyl radical ([CH3]) + [CH2]NC(=O)CP(=O)(O)O | 355 |
| C-N | ethyl radical ([CH2]C) + [NH]C(=O)CP(=O)(O)O | 419 |
| C-N | CC[NH] + O=[C]CP(=O)(O)O | 429 |
| C-C | CCN[C]=O + [CH2]P(=O)(O)O | 385 |
| C-P | [CH2]C(=O)NCC + O=[P](O)O | 388 |
| O-P | CCNC(=O)C[P](=O)O + hydroxyl radical ([OH]) | 512 |
| C-H | [CH2]CNC(=O)CP(=O)(O)O + hydrogen atom ([H]) | 429 |
| C-H | C[CH]NC(=O)CP(=O)(O)O + hydrogen atom ([H]) | 392 |
| N-H | CC[N]C(=O)CP(=O)(O)O + hydrogen atom ([H]) | 464 |
| C-H | CCNC(=O)[CH]P(=O)(O)O + hydrogen atom ([H]) | 409 |
| O-H | CCNC(=O)CP([O])(=O)O + hydrogen atom ([H]) | 481 |